Calculated enthalpies of isomers (gas phase, 298.15 K, machine-learned potential, ±0.9 kJ/mol)

**C7H15NOS**

isomer	relative enthalpy (kJ/mol)
CSCN(C)/C=C/CCO	0
CSCN(C)/C=C\CCO	13

**C10H10O**

isomer	relative enthalpy (kJ/mol)
C#CC(=C)CO/C=C/C#CC	0
C#CC(=C)CO/C=C\C#CC	2